# Enthalpies of isomers (computed, gas phase, 298.15 K)

## C6H10S3 (±0.19 kcal/mol)

| isomer | relative enthalpy (kcal/mol) |
| --- | --- |
| C=C[C@H](SC)S/C=C\S | 0.0 |
| C=C[C@H](SC)S/C=C/S | 1.7 |

## C14H17NO3 (±0.8 kcal/mol)

| isomer | relative enthalpy (kcal/mol) |
| --- | --- |
| C=C(CO/C=C\NC(C)=O)c1ccc(OC)cc1 | 0.0 |
| C=C[C@H](NC(C)=O)OC/C=C\Oc1ccccc1 | 4.4 |
| C=C[C@H](OC/C=C/C(N)=O)c1ccc(OC)cc1 | 5.4 |
| C=C(CO/C=C\c1ccc([N+](=O)[O-])cc1)C(C)C | 60.5 |
| C=C[C@H](OC/C=C/CC)c1ccc([N+](=O)[O-])cc1 | 68.4 |

## C8H17OPS (±0.2 kcal/mol)

| isomer | relative enthalpy (kcal/mol) |
| --- | --- |
| CC[C@H]1CCO[C@@H](P(C)C)S1 | 0.0 |
| CC[C@H]1CCO[C@H](P(C)C)S1 | 1.0 |

## C9H8FNO2 (±0.2 kcal/mol)

| isomer | relative enthalpy (kcal/mol) |
| --- | --- |
| O=C(CF)O/N=C/c1ccccc1 | 0.0 |
| O=C(CF)O/N=C\c1ccccc1 | 2.0 |

## C13H13F3 (±0.7 kcal/mol)

| isomer | relative enthalpy (kcal/mol) |
| --- | --- |
| FC(F)(F)c1ccc([C@H]2CC=CCC2)cc1 | 0.0 |
| FC(F)(F)c1cccc(/C=C/C2CCC2)c1 | 22.1 |
| C/C=C(\c1ccc(C(F)(F)F)cc1)C1CC1 | 23.3 |
| FC(F)(F)c1ccc(C/C=C\C2CC2)cc1 | 26.4 |
| FC(F)(F)c1ccc([C@H]2C[C@@H]2C2CC2)cc1 | 33.0 |

## C4H4ClNO (±0.17 kcal/mol)

| isomer | relative enthalpy (kcal/mol) |
| --- | --- |
| O=C/N=C/C=C/Cl | 0.0 |
| O=C/N=C/C=C\Cl | 1.5 |
| O=C/N=C\C=C\Cl | 1.9 |
| O=C/N=C\C=C/Cl | 2.3 |

## C8H4F3N5OS (±0.8 kcal/mol)

| isomer | relative enthalpy (kcal/mol) |
| --- | --- |
| FC(F)(F)O/C(=C\c1nccnn1)c1cnsn1 | 0.0 |
| N#C[C@H](c1nnsc1F)c1onnc1CC(F)F | 44.0 |

## C10H11NO (±0.5 kcal/mol)

| isomer | relative enthalpy (kcal/mol) |
| --- | --- |
| Cc1ccc([C@H]2CC(=O)N2)cc1 | 0.0 |
| O=C1CCC[C@H]1c1ccncc1 | 0.4 |
| C#CC[C@H]1CC[C@H](CC#N)C1=O | 39.8 |